Calculated conformers (gas phase, atoms numbered as in the SMILES, hydrogens last, ±0.1 kcal/mol)

NCc1nncc(NCO/N=C(\c2nc(CN)no2)[C@H](O)Cl)n1:

conformer	shape	energy above the lowest (kcal/mol)
1	H24-N1-C2-C3 -52°; N1-C2-C3-N4 -127°; C6-C7-N8-C9 165°; C7-N8-C9-O10 -63°; N8-C9-O10-N11 -71°; hydrogen bond O21-H···N14 2.01 Å	0.00
2	H24-N1-C2-C3 45°; N1-C2-C3-N4 -30°; C6-C7-N8-C9 -12°; C7-N8-C9-O10 -87°; N8-C9-O10-N11 74°; hydrogen bond O21-H···N14 1.99 Å	3.06
3	H24-N1-C2-C3 -63°; N1-C2-C3-N4 -136°; C6-C7-N8-C9 169°; C7-N8-C9-O10 -62°; N8-C9-O10-N11 142°; hydrogen bond O21-H···N14 1.96 Å	3.68
4	H24-N1-C2-C3 -166°; N1-C2-C3-N4 30°; C6-C7-N8-C9 -32°; C7-N8-C9-O10 -54°; N8-C9-O10-N11 169°	4.93
5	H24-N1-C2-C3 63°; N1-C2-C3-N4 -125°; C6-C7-N8-C9 -6°; C7-N8-C9-O10 -61°; N8-C9-O10-N11 -172°; hydrogen bond N17-H···N5 2.28 Å	5.09

Nc1cc(OC(F)(F)F)nc(O)c1NS(=O)(=O)c1nnsn1:

conformer	shape	energy above the lowest (kcal/mol)
1	H23-N1-C2-C3 -155°; C3-C4-O5-C6 -179°; C4-O5-C6-F7 61°; N10-C11-O12-H26 -2°; C11-C13-N14-S15 97°; hydrogen bond N1-H···O16 2.24 Å	0.00
2	H23-N1-C2-C3 155°; C3-C4-O5-C6 180°; C4-O5-C6-F7 -61°; N10-C11-O12-H26 2°; C11-C13-N14-S15 -98°; hydrogen bond N1-H···O16 2.22 Å	0.20
3	H23-N1-C2-C3 155°; C3-C4-O5-C6 -2°; C4-O5-C6-F7 -179°; N10-C11-O12-H26 2°; C11-C13-N14-S15 -97°; hydrogen bond N1-H···O16 2.23 Å	1.28
4	H23-N1-C2-C3 -15°; C3-C4-O5-C6 -87°; C4-O5-C6-F7 -176°; N10-C11-O12-H26 -2°; C11-C13-N14-S15 98°; hydrogen bond N1-H···O17 2.21 Å	2.02